**Molecules in contact (computed, gas phase, best geometry found, against the relaxed molecules far apart, machine-learned potential, ±0.4 kJ/mol)**

{"pair": "COC(=S)CS with pyridine, c1ccncc1", "interaction_energy_kj_per_mol": -18, "closest_contact": "H···N 2.37 Å"}
{"pair": "O=C(O)[C@@H]1CO1 with toluene, Cc1ccccc1", "interaction_energy_kj_per_mol": -26, "closest_contact": "H···C 2.51 Å"}
{"pair": "Cl[C@@H]1CCO1 with benzonitrile, N#Cc1ccccc1", "interaction_energy_kj_per_mol": -27, "closest_contact": "O···H 2.30 Å"}
{"pair": "C/N=C(/C)C=O with thiophene, c1ccsc1", "interaction_energy_kj_per_mol": -20, "closest_contact": "H···H 2.97 Å"}